# Electron affinities of radicals, computed (isolated molecules, 298.15 K, from a machine-learned potential, ±2 kJ/mol)

| radical | anion | electron affinity (kJ/mol) |
| --- | --- | --- |
| COC[N]CC(C)(C)C | COC[N-]CC(C)(C)C | 129.9 |
| N#C[C]1CCN(S)C1 | N#C[C-]1CCN(S)C1 | 148.8 |
| N#CC1CCN([S])C1 | N#CC1CCN([S-])C1 | 169.2 |
| NC(=O)[CH]C(=O)C(=O)O | NC(=O)[CH-]C(=O)C(=O)O | 359.8 |